Reaction enthalpies from bond strengths, computed (gas phase, 298.15 K, bond dissociation enthalpies in kcal/mol, from a machine-learned potential, ±0.6 kcal/mol):

COC(=O)c1cc(C=O)[nH]n1 + OO (hydrogen peroxide) → COC(=O)c1cc(O)[nH]n1 + O=CO (formic acid); broken C-C in COC(=O)c1cc(C=O)[nH]n1 106.4, O-O in OO (hydrogen peroxide) 50.1; formed C-O in COC(=O)c1cc(O)[nH]n1 116.3, C-O in O=CO (formic acid) 109.2; ΔH 156.5 - 225.5 = -69.0 kcal/mol